**Bond strengths (calculated, gas phase, 298.15 K, some bonds left out, ±1.8 kJ/mol)**

OOCC=CCF:

bond  radicals formed     bond dissociation enthalpy (kJ/mol)
O-O   [OH] + [O]CC=CCF    183.9
C-O   [O]O + [CH2]C=CCF   230.6
C-C   [CH]=CCOO + [CH2]F  429.8
C-F   [CH2]C=CCOO + [F]   406.0
O-H   [O]OCC=CCF + [H]    360.3
C-H   OOC[C]=CCF + [H]    456.4
C-H   OOCC=[C]CF + [H]    459.0
C-H   OOCC=C[CH]F + [H]   352.5

OOCC=CCl:

bond  radicals formed    bond dissociation enthalpy (kJ/mol)
O-O   [OH] + [O]CC=CCl   186.1
C-O   [O]O + [CH2]C=CCl  222.8
C-Cl  [CH]=CCOO + [Cl]   398.7
O-H   [O]OCC=CCl + [H]   360.7
C-H   OOC[C]=CCl + [H]   457.4
C-H   OOCC=[C]Cl + [H]   455.7